Computed conformers (gas phase, atoms numbered as in the SMILES, hydrogens last, ±0.4 kJ/mol):

**C=C[C@@H](OC/C=C\[S@@](C)=O)[Si](C)(C)C**

| conformer | shape | relative energy (kJ/mol) |
| --- | --- | --- |
| 1 | C1-C2-C3-O4 133°; C2-C3-O4-C5 -72°; C3-O4-C5-C6 -78°; O4-C5-C6-C7 112°; C6-C7-S8-C9 135° | 0.00 |
| 2 | C1-C2-C3-O4 133°; C2-C3-O4-C5 -71°; C3-O4-C5-C6 -76°; O4-C5-C6-C7 115°; C6-C7-S8-C9 132° | 0.00 |
| 3 | C1-C2-C3-O4 -18°; C2-C3-O4-C5 -76°; C3-O4-C5-C6 -78°; O4-C5-C6-C7 108°; C6-C7-S8-C9 137° | 2.46 |
| 4 | C1-C2-C3-O4 138°; C2-C3-O4-C5 -69°; C3-O4-C5-C6 170°; O4-C5-C6-C7 -34°; C6-C7-S8-C9 100° | 5.38 |

**C=C[C@@H](OC/C=C\[S@@](C)=O)c1ccc(OC)cc1**

| conformer | shape | relative energy (kJ/mol) |
| --- | --- | --- |
| 1 | C1-C2-C3-O4 120°; C2-C3-O4-C5 -72°; C3-O4-C5-C6 -74°; O4-C5-C6-C7 123°; C6-C7-S8-C9 132° | 0.00 |
| 2 | C1-C2-C3-O4 122°; C2-C3-O4-C5 -68°; C3-O4-C5-C6 177°; O4-C5-C6-C7 -15°; C6-C7-S8-C9 90° | 1.98 |
| 3 | C1-C2-C3-O4 125°; C2-C3-O4-C5 -155°; C3-O4-C5-C6 -80°; O4-C5-C6-C7 123°; C6-C7-S8-C9 -139° | 2.41 |
| 4 | C1-C2-C3-O4 3°; C2-C3-O4-C5 -166°; C3-O4-C5-C6 -176°; O4-C5-C6-C7 -1°; C6-C7-S8-C9 85° | 2.61 |
| 5 | C1-C2-C3-O4 125°; C2-C3-O4-C5 -150°; C3-O4-C5-C6 -67°; O4-C5-C6-C7 121°; C6-C7-S8-C9 136° | 3.82 |

**C=C[C@@H](OC/C=C\[S@](C)=O)c1ccc(OC)cc1**

| conformer | shape | relative energy (kJ/mol) |
| --- | --- | --- |
| 1 | C1-C2-C3-O4 -3°; C2-C3-O4-C5 180°; C3-O4-C5-C6 65°; O4-C5-C6-C7 -133°; C6-C7-S8-C9 -119° | 0.00 |
| 2 | C1-C2-C3-O4 -139°; C2-C3-O4-C5 -176°; C3-O4-C5-C6 65°; O4-C5-C6-C7 -129°; C6-C7-S8-C9 -120° | 1.41 |
| 3 | C1-C2-C3-O4 -12°; C2-C3-O4-C5 -79°; C3-O4-C5-C6 -163°; O4-C5-C6-C7 49°; C6-C7-S8-C9 -104° | 8.80 |
| 4 | C1-C2-C3-O4 -4°; C2-C3-O4-C5 -170°; C3-O4-C5-C6 -166°; O4-C5-C6-C7 19°; C6-C7-S8-C9 -98° | 11.20 |
| 5 | C1-C2-C3-O4 118°; C2-C3-O4-C5 -73°; C3-O4-C5-C6 179°; O4-C5-C6-C7 153°; C6-C7-S8-C9 119° | 14.59 |

**C=C[C@@H](OC/C=C/S)B(O)O**

| conformer | shape | relative energy (kJ/mol) |
| --- | --- | --- |
| 1 | C1-C2-C3-O4 129°; C2-C3-O4-C5 -65°; C3-O4-C5-C6 -66°; O4-C5-C6-C7 119°; C6-C7-S8-H20 168°; hydrogen bond O11-H···O4 2.09 Å | 0.00 |
| 2 | C1-C2-C3-O4 134°; C2-C3-O4-C5 -67°; C3-O4-C5-C6 -75°; O4-C5-C6-C7 -115°; C6-C7-S8-H20 -165°; hydrogen bond O11-H···O4 2.13 Å | 11.71 |
| 3 | C1-C2-C3-O4 133°; C2-C3-O4-C5 -65°; C3-O4-C5-C6 -67°; O4-C5-C6-C7 120°; C6-C7-S8-H20 157° | 31.43 |
| 4 | C1-C2-C3-O4 136°; C2-C3-O4-C5 -68°; C3-O4-C5-C6 179°; O4-C5-C6-C7 -1°; C6-C7-S8-H20 153° | 32.61 |
| 5 | C1-C2-C3-O4 130°; C2-C3-O4-C5 -95°; C3-O4-C5-C6 61°; O4-C5-C6-C7 -124°; C6-C7-S8-H20 -165° | 39.89 |

**C=C[C@@H](OC/C=C\S)P(C)C**

| conformer | shape | relative energy (kJ/mol) |
| --- | --- | --- |
| 1 | C1-C2-C3-O4 -17°; C2-C3-O4-C5 -76°; C3-O4-C5-C6 175°; O4-C5-C6-C7 73°; C6-C7-S8-H20 -17° | 0.00 |
| 2 | C1-C2-C3-O4 -13°; C2-C3-O4-C5 -83°; C3-O4-C5-C6 171°; O4-C5-C6-C7 137°; C6-C7-S8-H20 -161° | 0.81 |
| 3 | C1-C2-C3-O4 127°; C2-C3-O4-C5 -69°; C3-O4-C5-C6 -176°; O4-C5-C6-C7 -67°; C6-C7-S8-H20 19° | 3.49 |
| 4 | C1-C2-C3-O4 -11°; C2-C3-O4-C5 -82°; C3-O4-C5-C6 -86°; O4-C5-C6-C7 -139°; C6-C7-S8-H20 155° | 4.26 |
| 5 | C1-C2-C3-O4 132°; C2-C3-O4-C5 -70°; C3-O4-C5-C6 -177°; O4-C5-C6-C7 -144°; C6-C7-S8-H20 161° | 4.92 |

**C=C[C@@H](OC/C=C/S)c1ccco1**

| conformer | shape | relative energy (kJ/mol) |
| --- | --- | --- |
| 1 | C1-C2-C3-O4 122°; C2-C3-O4-C5 -180°; C3-O4-C5-C6 64°; O4-C5-C6-C7 -121°; C6-C7-S8-H22 0° | 0.00 |
| 2 | C1-C2-C3-O4 122°; C2-C3-O4-C5 -165°; C3-O4-C5-C6 81°; O4-C5-C6-C7 8°; C6-C7-S8-H22 -156° | 4.75 |
| 3 | C1-C2-C3-O4 3°; C2-C3-O4-C5 -167°; C3-O4-C5-C6 -173°; O4-C5-C6-C7 7°; C6-C7-S8-H22 1° | 5.87 |
| 4 | C1-C2-C3-O4 -137°; C2-C3-O4-C5 -170°; C3-O4-C5-C6 179°; O4-C5-C6-C7 0°; C6-C7-S8-H22 -151° | 5.98 |
| 5 | C1-C2-C3-O4 120°; C2-C3-O4-C5 -69°; C3-O4-C5-C6 -178°; O4-C5-C6-C7 1°; C6-C7-S8-H22 152° | 6.83 |